**Bond lengths and angles, computed (gas phase, atoms numbered as in the SMILES, hydrogens last)**

**CO[C@H]1CC[C@H](B(O)O)C1=O**

bond: length (Å)
C1-O2: 1.418
O2-C3: 1.418
C3-C4: 1.515
C4-C5: 1.538
C5-C6: 1.536
C6-B7: 1.591
B7-O8: 1.360
B7-O9: 1.356
C6-C10: 1.510
C10=O11: 1.215
C10-C3: 1.530
C1-H12: 1.086
C1-H13: 1.091
C1-H14: 1.093
C3-H15: 1.093
C4-H16: 1.088
C4-H17: 1.092
C5-H18: 1.088
C5-H19: 1.087
C6-H20: 1.095
O8-H21: 0.960
O9-H22: 0.967

angle: value (degrees)
C1-O2-C3: 112.8
O2-C3-C4: 108.0
O2-C3-C10: 107.5
C4-C3-C10: 102.6
C3-C4-C5: 104.4
C4-C5-C6: 104.0
C5-C6-B7: 117.4
C5-C6-C10: 105.4
B7-C6-C10: 109.6
C6-B7-O8: 118.7
C6-B7-O9: 121.3
O8-B7-O9: 120.0
C6-C10-O11: 125.8
C6-C10-C3: 108.8

**CO[C@H]1CC[C@@H](B(O)O)C1=O**

bond: length (Å)
C1-O2: 1.418
O2-C3: 1.419
C3-C4: 1.514
C4-C5: 1.537
C5-C6: 1.535
C6-B7: 1.585
B7-O8: 1.359
B7-O9: 1.357
C6-C10: 1.512
C10=O11: 1.215
C10-C3: 1.531
C1-H12: 1.091
C1-H13: 1.093
C1-H14: 1.086
C3-H15: 1.093
C4-H16: 1.092
C4-H17: 1.087
C5-H18: 1.087
C5-H19: 1.088
C6-H20: 1.099
O8-H21: 0.960
O9-H22: 0.967

angle: value (degrees)
C1-O2-C3: 113.3
O2-C3-C4: 107.7
O2-C3-C10: 106.5
C4-C3-C10: 103.0
C3-C4-C5: 104.0
C4-C5-C6: 104.2
C5-C6-B7: 118.9
C5-C6-C10: 105.0
B7-C6-C10: 112.1
C6-B7-O8: 118.5
C6-B7-O9: 121.4
O8-B7-O9: 120.2
C6-C10-O11: 125.8
C6-C10-C3: 108.9

**CO[C@H]1CC[C@H](C(=O)O)C1=O**

bond: length (Å)
C1-O2: 1.419
O2-C3: 1.418
C3-C4: 1.511
C4-C5: 1.536
C5-C6: 1.531
C6-C7: 1.507
C7=O8: 1.204
C7-O9: 1.342
C6-C10: 1.546
C10=O11: 1.203
C10-C3: 1.533
C1-H12: 1.093
C1-H13: 1.091
C1-H14: 1.086
C3-H15: 1.093
C4-H16: 1.091
C4-H17: 1.087
C5-H18: 1.088
C5-H19: 1.086
C6-H20: 1.087
O9-H21: 0.966

angle: value (degrees)
C1-O2-C3: 112.9
O2-C3-C4: 108.1
O2-C3-C10: 106.9
C4-C3-C10: 103.4
C3-C4-C5: 104.0
C4-C5-C6: 104.7
C5-C6-C7: 112.5
C5-C6-C10: 104.4
C7-C6-C10: 107.3
C6-C7-O8: 124.8
C6-C7-O9: 111.9
O8-C7-O9: 123.3
C6-C10-O11: 125.6
C6-C10-C3: 108.0

**CO[C@H]1CC[C@@H](C(=O)O)C1=O**

bond: length (Å)
C1-O2: 1.420
O2-C3: 1.416
C3-C4: 1.516
C4-C5: 1.536
C5-C6: 1.527
C6-C7: 1.521
C7=O8: 1.197
C7-O9: 1.339
C6-C10: 1.522
C10=O11: 1.213
C10-C3: 1.528
C1-H12: 1.090
C1-H13: 1.085
C1-H14: 1.093
C3-H15: 1.093
C4-H16: 1.087
C4-H17: 1.092
C5-H18: 1.088
C5-H19: 1.086
C6-H20: 1.097
O9-H21: 0.974

angle: value (degrees)
C1-O2-C3: 113.4
O2-C3-C4: 107.7
O2-C3-C10: 106.3
C4-C3-C10: 103.2
C3-C4-C5: 104.3
C4-C5-C6: 103.6
C5-C6-C7: 115.8
C5-C6-C10: 105.0
C7-C6-C10: 114.6
C6-C7-O8: 122.5
C6-C7-O9: 115.4
O8-C7-O9: 122.1
C6-C10-O11: 125.1
C6-C10-C3: 108.6

**CO[C@H]1CC[C@H](C(F)(F)F)C1=O**

bond: length (Å)
C1-O2: 1.419
O2-C3: 1.419
C3-C4: 1.512
C4-C5: 1.537
C5-C6: 1.536
C6-C7: 1.510
C7-F8: 1.340
C7-F9: 1.344
C7-F10: 1.330
C6-C11: 1.540
C11=O12: 1.203
C11-C3: 1.531
C1-H13: 1.093
C1-H14: 1.085
C1-H15: 1.091
C3-H16: 1.092
C4-H17: 1.087
C4-H18: 1.090
C5-H19: 1.087
C5-H20: 1.087
C6-H21: 1.089

angle: value (degrees)
C1-O2-C3: 113.1
O2-C3-C4: 107.7
O2-C3-C11: 106.9
C4-C3-C11: 103.6
C3-C4-C5: 104.1
C4-C5-C6: 105.0
C5-C6-C7: 112.4
C5-C6-C11: 104.6
C7-C6-C11: 110.6
C6-C7-F8: 111.1
C6-C7-F9: 111.5
C6-C7-F10: 112.4
F8-C7-F9: 106.8
F8-C7-F10: 107.3

**CO[C@H]1CC[C@H](C(F)F)C1=O**

bond: length (Å)
C1-O2: 1.418
O2-C3: 1.419
C3-C4: 1.513
C4-C5: 1.539
C5-C6: 1.535
C6-C7: 1.508
C7-F8: 1.364
C7-F9: 1.358
C6-C10: 1.531
C10=O11: 1.206
C10-C3: 1.528
C1-H12: 1.093
C1-H13: 1.091
C1-H14: 1.085
C3-H15: 1.092
C4-H16: 1.087
C4-H17: 1.090
C5-H18: 1.087
C5-H19: 1.087
C6-H20: 1.090
C7-H21: 1.088

angle: value (degrees)
C1-O2-C3: 112.8
O2-C3-C4: 107.9
O2-C3-C10: 107.0
C4-C3-C10: 102.9
C3-C4-C5: 104.5
C4-C5-C6: 104.9
C5-C6-C7: 114.0
C5-C6-C10: 105.2
C7-C6-C10: 108.8
C6-C7-F8: 110.0
C6-C7-F9: 110.3
F8-C7-F9: 106.7
C6-C10-O11: 125.1
C6-C10-C3: 108.2